**Electron affinities of radicals (calculated, gas phase, 298.15 K, machine-learned potential, ±0.4 kcal/mol)**

radical: anion; electron affinity (kcal/mol)
CO[CH]S(N)(=O)=O: CO[CH-]S(N)(=O)=O; 41.4
COCS([NH])(=O)=O: COCS([NH-])(=O)=O; 77.4